Bonds broken and formed, calculated (isolated molecules, 298.15 K, bond dissociation enthalpies in kJ/mol, machine-learned potential, ±2 kJ/mol)

CC(C)OC(=O)CCN + ammonia (N) → NCCN + CC(C)OC=O: ΔH 69.7 kJ/mol
  broken: C-C in CC(C)OC(=O)CCN 395.9, N-H in ammonia (N) 448.6
  formed: C-N in NCCN 362.8, C-H in CC(C)OC=O 412.0